Tautomers (computed, gas phase, 298.15 K, ±0.6 kcal/mol):

| tautomer A | tautomer B | ΔH (A to B) (kcal/mol) | ΔG (A to B) (kcal/mol) |
| --- | --- | --- | --- |
| C=CC(OC(=O)C=C(O)O)c1ccc(N)cc1 | C=CC(OC(=O)CC(=O)O)c1ccc(N)cc1 | -8.7 | -9.2 |
| C=CC(OC(O)=CC(=O)O)c1ccc(N)cc1 | C=CC(OC(=O)CC(=O)O)c1ccc(N)cc1 | -8.8 | -9.7 |
| C=CC(OC(O)=CC(C)(C)C)c1ccc(Cl)cc1 | C=CC(OC(=O)CC(C)(C)C)c1ccc(Cl)cc1 | -30.1 | -29.8 |
| C=CC(OC(O)=CC(C)(C)C)c1ccc(F)cc1 | C=CC(OC(=O)CC(C)(C)C)c1ccc(F)cc1 | -28.7 | -28.3 |
| C=CC(OC(=O)C=C(C)O)C1CCC1 | C=CC(OC(=O)CC(C)=O)C1CCC1 | 2.4 | 1.3 |
| C=CC(OC(=O)CC(=C)O)C1CCC1 | C=CC(OC(=O)CC(C)=O)C1CCC1 | -9.8 | -10.6 |
| C=CC(OC(O)=CC(=C)O)C1CCC1 | C=CC(OC(=O)CC(C)=O)C1CCC1 | -29.8 | -31.0 |
| C=CC(OC(=O)C=C(C)O)P(C)C | C=CC(OC(=O)CC(C)=O)P(C)C | 0.8 | 0.0 |
| C=CC(OC(=O)CC(=C)O)P(C)C | C=CC(OC(=O)CC(C)=O)P(C)C | -10.4 | -11.3 |
| C=CC(OC(O)=CC(=C)O)P(C)C | C=CC(OC(=O)CC(C)=O)P(C)C | -29.5 | -30.5 |
| C=CC(OC(O)=CC(C)C)C(C)C | C=CC(OC(=O)CC(C)C)C(C)C | -27.6 | -27.4 |
| C=CC(OC(=O)CC(F)(F)F)=C(C)O | C=CC(OC(=O)CC(F)(F)F)C(C)=O | -7.3 | -7.7 |
| CC=C(OC(O)=CC(F)(F)F)C(C)=O | C=CC(OC(=O)CC(F)(F)F)C(C)=O | -17.8 | -18.0 |
| C=C(O)C(=CC)OC(O)=CC(F)(F)F | C=CC(OC(=O)CC(F)(F)F)C(C)=O | -29.4 | -29.4 |
| C=CC(OC(O)=CC(F)(F)F)=C(C)O | C=CC(OC(=O)CC(F)(F)F)C(C)=O | -26.3 | -27.1 |
| C=CC(OC(O)=CC(F)F)OC(F)(F)F | C=CC(OC(=O)CC(F)F)OC(F)(F)F | -24.2 | -24.4 |
| C=CC(OC(=O)C=C(N)O)Oc1ccccc1 | C=CC(OC(=O)CC(N)=O)Oc1ccccc1 | -6.3 | -7.3 |
| C=CC(OC(O)=CC(N)=O)Oc1ccccc1 | C=CC(OC(=O)CC(N)=O)Oc1ccccc1 | -10.0 | -10.3 |
| C=CC(OC(=O)CC(=N)O)Oc1ccccc1 | C=CC(OC(=O)CC(N)=O)Oc1ccccc1 | -12.6 | -12.9 |
| C=CC(OC(O)=CC(=N)O)Oc1ccccc1 | C=CC(OC(=O)CC(N)=O)Oc1ccccc1 | -25.0 | -26.4 |
| C=CC(OC(O)=CC)C(F)(F)F | C=CC(OC(=O)CC)C(F)(F)F | -27.9 | -28.4 |
| C=CC(OC(O)=CC)c1ccc(Cl)cc1 | C=CC(OC(=O)CC)c1ccc(Cl)cc1 | -26.2 | -25.8 |
| C=CC(OC(O)=CC1CC1)C(F)F | C=CC(OC(=O)CC1CC1)C(F)F | -25.5 | -25.9 |